## Computed electron affinities of radicals (gas phase, 298.15 K, machine-learned potential, ±0.5 kcal/mol)

radical,anion,electron affinity (kcal/mol)
[CH2]C(=O)OCC(Cl)c1ccc(OC)cc1,[CH2-]C(=O)OCC(Cl)c1ccc(OC)cc1,49.2
COc1ccc(C[C](Cl)C=O)cc1,COc1ccc(C[C-](Cl)C=O)cc1,48.8
CP(C)CC(Cl)CC([O])=O,CP(C)CC(Cl)CC(=O)[O-],88.8
CP(C)CC(Cl)C[NH],CP(C)CC(Cl)C[NH-],32.9
[CH2]S(=O)(=O)C(Cl)CBr,[CH2-]S(=O)(=O)C(Cl)CBr,66.9
[CH2]S(=O)(=O)C(Cl)CC1CCC1,[CH2-]S(=O)(=O)C(Cl)CC1CCC1,59.3
CS(=O)(=O)[C](Cl)CC1CCC1,CS(=O)(=O)[C-](Cl)CC1CCC1,50.7
[CH2]S(=O)C(Cl)CC(F)F,[CH2-]S(=O)C(Cl)CC(F)F,53.6
CS(=O)[C](Cl)CC(F)F,CS(=O)[C-](Cl)CC(F)F,49.8
[CH2]S(=O)C(Cl)CCc1ccccc1,[CH2-]S(=O)C(Cl)CCc1ccccc1,46.9
CS(=O)[C](Cl)CCc1ccccc1,CS(=O)[C-](Cl)CCc1ccccc1,43.7
[CH2]S(=O)C(Cl)CO,[CH2-]S(=O)C(Cl)CO,55.1
CS(=O)[C](Cl)CO,CS(=O)[C-](Cl)CO,51.1
CS(=O)C(Cl)C[O],CS(=O)C(Cl)C[O-],66.5
[CH2]S(=O)CC(Cl)C(N)=O,[CH2-]S(=O)CC(Cl)C(N)=O,57.4
CS(=O)C[C](Cl)C(N)=O,CS(=O)C[C-](Cl)C(N)=O,55.1
CS(=O)CC(Cl)C([NH])=O,CS(=O)CC(Cl)C([NH-])=O,81.0
[CH2]S(=O)CC(Cl)C1CC1,[CH2-]S(=O)CC(Cl)C1CC1,48.4
[CH2]S(=O)CC(Cl)CC(=O)O,[CH2-]S(=O)CC(Cl)CC(=O)O,63.6
CS(=O)CC(Cl)CC([O])=O,CS(=O)CC(Cl)CC(=O)[O-],96.0